**Computed conformers (isolated molecules, atoms numbered as in the SMILES, hydrogens last, ±0.1 kcal/mol)**

CC(=O)/C=C(/O)c1ccc(C#N)cc1

| conformer | shape | ΔE (kcal/mol) |
| --- | --- | --- |
| 1 | C1-C2-C4-C5 -178°; C4-C5-O6-H19 171°; C4-C5-C7-C8 -55° | 0.00 |
| 2 | C1-C2-C4-C5 177°; C4-C5-O6-H19 4°; C4-C5-C7-C8 -139° | 0.01 |
| 3 | C1-C2-C4-C5 21°; C4-C5-O6-H19 6°; C4-C5-C7-C8 -133° | 0.96 |
| 4 | C1-C2-C4-C5 13°; C4-C5-O6-H19 -169°; C4-C5-C7-C8 64° | 2.01 |

CC(=O)/C=C(/O)c1ccc(C(F)(F)F)cc1

| conformer | shape | ΔE (kcal/mol) |
| --- | --- | --- |
| 1 | C1-C2-C4-C5 177°; C4-C5-O6-H21 -172°; C4-C5-C7-C8 -128°; C9-C10-C11-F12 -81° | 0.00 |
| 2 | C1-C2-C4-C5 177°; C4-C5-O6-H21 4°; C4-C5-C7-C8 -138°; C9-C10-C11-F12 -90° | 0.23 |
| 3 | C1-C2-C4-C5 -19°; C4-C5-O6-H21 -6°; C4-C5-C7-C8 -53°; C9-C10-C11-F12 -93° | 0.80 |
| 4 | C1-C2-C4-C5 -14°; C4-C5-O6-H21 169°; C4-C5-C7-C8 119°; C9-C10-C11-F12 -154° | 1.64 |

CC(=O)/C=C(/O)c1ccc(F)cc1

| conformer | shape | ΔE (kcal/mol) |
| --- | --- | --- |
| 1 | C1-C2-C4-C5 -174°; C4-C5-O6-H18 170°; C4-C5-C7-C8 -52° | 0.00 |
| 2 | C1-C2-C4-C5 174°; C4-C5-O6-H18 5°; C4-C5-C7-C8 42° | 0.27 |
| 3 | C1-C2-C4-C5 -20°; C4-C5-O6-H18 -7°; C4-C5-C7-C8 -49° | 0.67 |
| 4 | C1-C2-C4-C5 14°; C4-C5-O6-H18 -169°; C4-C5-C7-C8 -121° | 1.38 |

CC(=O)/C=C(/O)c1ccc(N)cc1

| conformer | shape | ΔE (kcal/mol) |
| --- | --- | --- |
| 1 | C1-C2-C4-C5 176°; C4-C5-O6-H18 -169°; C4-C5-C7-C8 -135°; C9-C10-N11-H21 26° | 0.00 |
| 2 | C1-C2-C4-C5 -19°; C4-C5-O6-H18 -8°; C4-C5-C7-C8 -47°; C9-C10-N11-H21 159° | 0.55 |
| 3 | C1-C2-C4-C5 -15°; C4-C5-O6-H18 167°; C4-C5-C7-C8 -57°; C9-C10-N11-H21 26° | 0.88 |

CC(=O)/C=C(/O)c1ccc([N+](=O)[O-])cc1

| conformer | shape | ΔE (kcal/mol) |
| --- | --- | --- |
| 1 | C1-C2-C4-C5 178°; C4-C5-O6-H20 -171°; C4-C5-C7-C8 -128°; C9-C10-N11-O12 0° | 0.00 |
| 2 | C1-C2-C4-C5 -179°; C4-C5-O6-H20 -4°; C4-C5-C7-C8 -45°; C9-C10-N11-O12 -180° | 0.01 |
| 3 | C1-C2-C4-C5 -20°; C4-C5-O6-H20 -6°; C4-C5-C7-C8 132°; C9-C10-N11-O12 180° | 1.00 |
| 4 | C1-C2-C4-C5 -10°; C4-C5-O6-H20 -4°; C4-C5-C7-C8 121°; C9-C10-N11-O12 0° | 1.03 |

CC(=O)/C=C(/O)c1ccco1

| conformer | shape | ΔE (kcal/mol) |
| --- | --- | --- |
| 1 | C1-C2-C4-C5 -178°; C4-C5-O6-H16 -180°; C4-C5-C7-C8 0° | 0.00 |
| 2 | C1-C2-C4-C5 22°; C4-C5-O6-H16 11°; C4-C5-C7-C8 -150° | 4.54 |
| 3 | C1-C2-C4-C5 19°; C4-C5-O6-H16 -162°; C4-C5-C7-C8 -140° | 5.19 |